Geometry, calculated (gas phase, Å, at the energy minimum)

FNC(=S)NBr, CH2BrFN2S

8
CH2BrFN2S
F 1.2369 -0.4272 1.4218
N 0.2153 0.5382 1.1772
C -0.3087 0.4102 -0.1196
S -1.0683 1.7039 -0.7729
N -0.1877 -0.8246 -0.6220
Br -0.9090 -1.3036 -2.2256
H 0.6819 1.4331 1.2756
H 0.3396 -1.5301 -0.1346

Rotational constants (GHz): 2.786, 1.099, 0.793

FNC(=S)NC(F)F, C2H3F3N2S

11
C2H3F3N2S
F -0.9486 -1.3963 -1.8183
N -1.2334 -1.5399 -0.4372
C -0.6855 -0.5067 0.3210
S -1.3429 -0.2100 1.7953
N 0.4010 0.0612 -0.2320
C 1.1515 1.0754 0.4091
F 0.7940 2.2953 -0.0484
F 2.4474 0.9063 0.0785
H -2.2444 -1.5521 -0.3702
H 0.6453 -0.1730 -1.1820
H 1.0156 1.0398 1.4843

Rotational constants (GHz): 2.121, 1.161, 0.857

FNC(=S)NOc1ccccc1, C7H7FN2OS

19
C7H7FN2OS
F 0.4869 -3.2876 2.7637
N 1.3819 -3.0772 1.6735
C 1.4295 -1.7219 1.3156
S 2.7655 -1.1461 0.5762
N 0.2501 -1.0920 1.4976
O 0.2289 0.2792 1.3773
C -0.2454 0.7167 0.1440
C -0.4414 -0.1130 -0.9464
C -0.9041 0.4510 -2.1331
C -1.1584 1.8128 -2.2234
C -0.9464 2.6259 -1.1134
C -0.4886 2.0819 0.0782
H 2.2875 -3.3699 2.0240
H -0.3826 -1.4238 2.2096
H -0.2314 -1.1691 -0.8824
H -1.0576 -0.1869 -2.9917
H -1.5158 2.2388 -3.1492
H -1.1407 3.6872 -1.1717
H -0.3181 2.6940 0.9517

Rotational constants (GHz): 1.760, 0.427, 0.409

FNC(=S)Nc1cccs1, C5H5FN2S2

15
C5H5FN2S2
F -2.1879 -1.4139 -2.3513
N -2.8373 -0.4646 -1.5062
C -1.9035 0.2771 -0.7594
S -2.3832 1.7491 -0.2106
N -0.7655 -0.3773 -0.5154
C 0.3230 0.0281 0.2590
C 1.4617 -0.7236 0.3842
C 2.4186 -0.1051 1.2275
C 1.9804 1.0908 1.7149
S 0.4045 1.4922 1.1642
H -3.3297 0.1492 -2.1464
H -0.6603 -1.2687 -0.9770
H 1.5992 -1.6747 -0.1083
H 3.3827 -0.5306 1.4556
H 2.4973 1.7720 2.3693

Rotational constants (GHz): 1.893, 0.656, 0.489

Fc1ccc(NC(=S)N[C@@H]2CO2)cc1, C9H9FN2OS

23
C9H9FN2OS
F 3.8044 2.5077 -0.1010
C 2.9233 1.5143 -0.2805
C 2.3038 0.9633 0.8270
C 1.4013 -0.0760 0.6381
C 1.1089 -0.5265 -0.6498
N 0.2019 -1.5954 -0.8541
C -1.0814 -1.6833 -0.4086
S -1.9354 -3.0975 -0.5780
N -1.5835 -0.5371 0.1186
C -2.8030 -0.4736 0.8279
C -3.2730 0.8052 1.3358
O -2.7057 -0.1774 2.2196
C 1.7429 0.0524 -1.7471
C 2.6680 1.0725 -1.5662
H 2.5449 1.3276 1.8142
H 0.9300 -0.5473 1.4894
H 0.5145 -2.4166 -1.3438
H -0.9713 0.2592 0.1924
H -3.4792 -1.2725 0.5649
H -4.3328 0.9830 1.4588
H -2.6608 1.6871 1.1855
H 1.5069 -0.2992 -2.7414
H 3.1754 1.5301 -2.4019

Rotational constants (GHz): 1.019, 0.326, 0.265

N#CCNC(=S)NCc1ccccc1, C10H11N3S

25
C10H11N3S
N 1.6484 -1.9850 3.2176
C 1.3602 -0.8802 3.0397
C 0.9781 0.5130 2.7951
N 0.9524 0.7491 1.3675
C 0.7902 2.0087 0.8855
S 0.7681 3.3593 1.8569
N 0.6606 2.0942 -0.4597
C 0.9087 1.0066 -1.3879
C -0.1431 -0.0805 -1.3456
C -1.4986 0.2429 -1.2815
C -2.4569 -0.7612 -1.2468
C -2.0707 -2.0992 -1.2705
C -0.7228 -2.4281 -1.3290
C 0.2374 -1.4201 -1.3649
H 0.0118 0.7118 3.2631
H 1.7025 1.1818 3.2555
H 0.6571 -0.0243 0.7904
H 0.6304 3.0378 -0.8020
H 0.9404 1.4489 -2.3826
H 1.8909 0.5653 -1.1976
H -1.7965 1.2822 -1.2411
H -3.5047 -0.5023 -1.1943
H -2.8177 -2.8790 -1.2329
H -0.4150 -3.4638 -1.3353
H 1.2888 -1.6781 -1.3996

Rotational constants (GHz): 0.770, 0.437, 0.323